Calculated geometry and vibrations (gas phase, Å, at the energy minimum)

O=[N+]([O-])[C@@H]1CC=CCC1, C6H9NO2

Harmonic vibrations (cm^-1): 20, 117, 186, 209, 310, 348, 397, 492, 539, 660, 704, 731, 785, 846, 891, 942, 944, 977, 991, 1017, 1068, 1096, 1127, 1165, 1218, 1250, 1293, 1309, 1339, 1377, 1387, 1390, 1415, 1427, 1486, 1491, 1508, 1609, 1705, 3027, 3042, 3059, 3077, 3085, 3107, 3123, 3164, 3185
Zero-point energy: 93.8 kcal/mol
Entropy at 298.15 K (vibrations below 60 cm^-1 counted as 60): 370.0 J/(mol K)
Rotational constants (GHz): 3.483, 1.128, 1.010

18
O=[N+]([O-])[C@@H]1CC=CCC1 C6H9NO2
O 1.11 2.38 -1.94
O -0.15 0.81 -2.76
C 1.11 -0.62 -0.54
H -0.29 -1.74 2.44
H 2.18 -0.44 -0.64
H -2.16 -0.39 1.53
H -0.97 0.78 2.04
C -1.16 -0.03 1.33
C -0.17 -1.14 1.55
H -1.54 -0.21 -0.79
C 0.36 0.71 -0.49
H 0.78 -1.17 -1.42
C -1.09 0.51 -0.10
H 0.85 1.41 0.18
H 1.50 -2.23 0.92
H -1.64 1.44 -0.19
C 0.83 -1.41 0.71
N 0.45 1.35 -1.84

CCO[C@@H]1Cc2ncccc2C[C@H](S)[C@@H]1Oc1ncn[nH]1, C14H18N4O2S

Harmonic vibrations (cm^-1): 31, 37, 48, 56, 68, 94, 100, 117, 155, 180, 199, 229, 238, 253, 263, 267, 290, 328, 367, 396, 414, 427, 447, 481, 493, 514, 540, 591, 630, 639, 677, 682, 713, 748, 760, 794, 804, 816, 829, 840, 877, 897, 915, 936, 957, 964, 972, 988, 996, 1019, 1028, 1049, 1078, 1086, 1090, 1098, 1109, 1139, 1158, 1164, 1191, 1198, 1217, 1224, 1253, 1260, 1271, 1291, 1296, 1298, 1311, 1316, 1325, 1335, 1368, 1377, 1385, 1398, 1410, 1418, 1452, 1458, 1474, 1487, 1493, 1494, 1497, 1509, 1531, 1557, 1619, 1626, 1639, 2714, 2987, 2996, 3017, 3038, 3047, 3047, 3057, 3072, 3096, 3122, 3127, 3133, 3174, 3183, 3209, 3274, 3689
Zero-point energy: 198.8 kcal/mol
Entropy at 298.15 K (vibrations below 60 cm^-1 counted as 60): 591.3 J/(mol K)
Rotational constants (GHz): 0.558, 0.190, 0.170

39
CCO[C@@H]1Cc2ncccc2C[C@H](S)[C@@H]1Oc1ncn[nH]1 C14H18N4O2S
C -3.83 1.69 -3.34
H -2.29 -0.75 -1.21
C -1.06 0.78 -0.48
O -0.84 1.41 -1.75
H -2.32 -0.82 1.26
H -0.43 -3.81 1.26
C -0.06 0.79 1.86
S -0.21 -1.62 -1.74
C -1.60 -1.42 0.68
H 1.62 -4.17 2.64
C -0.38 -1.69 1.51
H -4.90 1.65 -3.45
C 2.48 1.32 0.37
N -3.19 1.35 -2.18
H 2.53 1.15 1.45
C -1.93 1.56 -2.50
N -3.05 2.08 -4.33
H 0.92 -1.27 -1.11
H 0.55 1.42 2.50
H -1.96 1.22 -0.04
C 0.34 -0.64 2.09
C 0.11 1.21 0.39
H -1.11 0.96 2.15
C -1.35 -0.71 -0.66
H 2.75 -2.19 3.62
H 3.71 -0.37 -0.11
H -0.98 2.20 -4.29
C 1.87 -2.08 3.02
H 0.13 2.30 0.35
C 1.23 -3.18 2.47
C 3.67 0.70 -0.32
H 4.59 1.16 0.04
N -1.82 1.99 -3.77
H 2.43 2.40 0.18
C 0.09 -2.98 1.71
O 1.31 0.71 -0.16
H 3.61 0.85 -1.40
H -2.09 -2.37 0.46
N 1.44 -0.82 2.83

CCO[C@@H]1Cc2ncccc2C[C@H](S)[C@H]1Oc1ncn[nH]1, C14H18N4O2S

Harmonic vibrations (cm^-1): 32, 48, 50, 60, 72, 80, 87, 116, 144, 188, 218, 226, 251, 262, 291, 308, 312, 333, 345, 358, 400, 425, 445, 492, 500, 526, 544, 562, 609, 627, 636, 716, 743, 758, 787, 791, 799, 824, 836, 863, 884, 896, 903, 920, 937, 966, 973, 998, 1027, 1048, 1052, 1072, 1077, 1087, 1108, 1113, 1125, 1132, 1150, 1159, 1183, 1190, 1200, 1225, 1227, 1241, 1261, 1270, 1289, 1297, 1312, 1313, 1320, 1337, 1347, 1369, 1377, 1393, 1399, 1414, 1438, 1450, 1473, 1488, 1494, 1497, 1497, 1510, 1534, 1535, 1608, 1626, 1638, 2694, 3009, 3015, 3032, 3038, 3043, 3049, 3050, 3068, 3088, 3124, 3129, 3135, 3176, 3180, 3211, 3272, 3629
Zero-point energy: 198.7 kcal/mol
Entropy at 298.15 K (vibrations below 60 cm^-1 counted as 60): 592.3 J/(mol K)
Rotational constants (GHz): 0.457, 0.202, 0.147

39
CCO[C@@H]1Cc2ncccc2C[C@H](S)[C@H]1Oc1ncn[nH]1 C14H18N4O2S
C -2.46 0.55 1.79
C -0.68 -1.46 -2.13
H -0.82 -2.26 -0.13
C 1.70 -0.78 -1.68
H 0.95 -0.45 0.85
C 1.31 -2.90 -2.71
C 2.68 -3.11 -2.70
S -3.04 -1.73 -0.88
H -3.36 -1.58 0.41
C 0.79 -1.72 -2.18
H 0.47 3.21 2.98
H -5.11 1.62 3.03
H 0.56 1.05 -1.77
H -1.44 2.37 1.50
C 1.21 0.50 -1.07
C 0.44 0.30 0.23
C 3.49 -2.12 -2.17
N 3.02 -0.98 -1.66
N -3.37 2.50 2.30
C -1.01 -0.14 0.05
N -2.27 1.88 1.78
N -3.64 0.25 2.29
H -1.55 0.67 -0.45
H 1.50 0.97 2.57
H 2.08 1.12 -0.87
H 2.43 1.64 1.23
H -1.19 -2.25 -2.68
C -4.14 1.48 2.59
H 3.11 -4.01 -3.10
H 2.23 3.31 3.06
H -0.94 -0.52 -2.63
H 4.57 -2.24 -2.14
C -1.25 -1.44 -0.71
O -1.56 -0.34 1.36
C 1.50 1.74 1.80
H 1.38 3.87 1.62
H 0.64 -3.65 -3.11
O 0.39 1.53 0.94
C 1.39 3.12 2.40